## Geometry, computed (isolated molecules, Å, at the energy minimum)

23
C10H11ClO
C -2.0681 1.8766 3.0884
H -1.0223 -0.0478 3.0055
C -1.2751 0.8207 2.4103
H 0.0447 1.2656 -1.3256
O 0.5209 0.4527 -3.8164
H -1.1724 1.8221 0.5880
H 1.3627 -3.1033 0.5440
C 0.3050 -1.2787 0.8953
C 1.0803 -2.1416 0.1394
C 1.1207 -0.5511 -1.6749
C -0.8839 0.9303 1.1358
C 1.5623 -0.1381 -3.0548
H 1.9914 -0.9992 -3.5742
Cl -3.6849 1.2521 3.5737
C -0.0749 -0.0320 0.3802
H -0.1986 -0.1798 -3.8697
H -0.0138 -1.5787 1.8836
H 2.0861 -2.4647 -1.7347
H 2.3357 0.6265 -2.9894
H -2.2426 2.7274 2.4369
C 1.4874 -1.7822 -1.1452
H -1.6001 2.2118 4.0097
C 0.3393 0.3114 -0.9062
SMILES: OCc1cccc(/C=C/CCl)c1

23
C10H9F3O
H -1.7010 -0.6582 0.1535
H -0.8721 0.4472 -1.4919
F -3.6851 -0.1100 1.8929
C -2.6926 -0.2344 2.7857
H 0.9188 -0.5073 1.7193
C 0.9301 0.0302 -0.3781
C 0.8774 0.8278 -2.6580
C 2.3236 0.0542 -0.4227
F -3.2384 -0.6838 3.9223
C 2.9840 0.4520 -1.5811
H -2.0824 -2.1481 2.1965
C -1.0236 -0.7182 0.9963
H 2.8883 -0.2453 0.4496
O 0.2182 1.2290 -3.7818
C 0.2104 0.4302 -1.5096
H 4.0640 0.4626 -1.6070
F -2.2246 0.9928 3.0288
H -0.7270 1.1883 -3.6220
H -0.8566 -1.2243 3.0723
C 2.2702 0.8387 -2.7037
C 0.2693 -0.4117 0.8549
H 2.7645 1.1553 -3.6100
C -1.6154 -1.1672 2.2939
SMILES: Oc1cccc(/C=C/CC(F)(F)F)c1

23
C10H9F3O
C -0.4997 0.1239 0.9418
F -0.9293 2.4488 -1.4814
C -0.5653 1.7501 -2.5674
O -2.6039 -0.0930 2.0939
H 2.2233 1.2012 -2.0407
H 0.7472 -2.9785 2.8573
F -1.6821 1.4964 -3.2597
F 0.1912 2.5601 -3.3173
C 0.1551 0.4763 -2.2111
C -0.8962 -1.6515 2.5300
C 1.7095 0.3277 -0.2244
H -2.7793 0.6865 1.5623
C 0.3973 -2.1092 2.3188
C 0.7966 -0.3466 0.7182
C -1.3365 -0.5267 1.8417
C 1.4381 0.7152 -1.4759
H 0.3556 -0.0285 -3.1572
H 2.7172 0.4924 0.1397
H 2.2533 -1.8226 1.2749
C 1.2461 -1.4611 1.4290
H -0.8427 1.0192 0.4393
H -1.5637 -2.1397 3.2245
H -0.5319 -0.1404 -1.6365
SMILES: Oc1cccc(/C=C\CC(F)(F)F)c1